# Computed isomers (gas phase, 298.15 K)

## C7H8F2O (±0.2 kcal/mol)

{"isomer": "CC#C/C=C\\[C@H](O)C(F)F", "relative_enthalpy_kcal_per_mol": 0.6}
{"isomer": "CC#C/C=C/[C@H](O)C(F)F", "relative_enthalpy_kcal_per_mol": 0.0}

## C10H14BrN3O2 (±0.3 kcal/mol)

{"isomer": "COC(=O)[C@]12CCN[C@@H]1[C@H](Br)N[C@H](C#N)C2", "relative_enthalpy_kcal_per_mol": 5.0}
{"isomer": "COC(=O)[C@]12CCN[C@@H]1[C@H](Br)N[C@@H](C#N)C2", "relative_enthalpy_kcal_per_mol": 1.6}
{"isomer": "COC(=O)[C@]12CCN[C@H]1[C@H](Br)N[C@H](C#N)C2", "relative_enthalpy_kcal_per_mol": 1.3}
{"isomer": "COC(=O)[C@]12CCN[C@H]1[C@@H](Br)N[C@@H](C#N)C2", "relative_enthalpy_kcal_per_mol": 0.0}

## C6H7FN6O4 (±0.3 kcal/mol)

{"isomer": "OCO/N=C/O/N=C\\C(=N/O)c1nc(F)n[nH]1", "relative_enthalpy_kcal_per_mol": 8.5}
{"isomer": "OCO/N=C/O/N=C\\C(=N\\O)c1nc(F)n[nH]1", "relative_enthalpy_kcal_per_mol": 7.8}
{"isomer": "OCO/N=C/O/N=C/C(=N\\O)c1nc(F)n[nH]1", "relative_enthalpy_kcal_per_mol": 4.5}
{"isomer": "OCO/N=C/O/N=C/C(=N/O)c1nc(F)n[nH]1", "relative_enthalpy_kcal_per_mol": 0.0}

## C11H15NO (±0.6 kcal/mol)

{"isomer": "C#C[C@H]1O[C@]23CC[C@@H]2CNCC[C@H]13", "relative_enthalpy_kcal_per_mol": 88.4}
{"isomer": "C[C@]1(NCc2ccccc2)CCO1", "relative_enthalpy_kcal_per_mol": 25.2}
{"isomer": "OCC[C@H]1CCCc2ncccc21", "relative_enthalpy_kcal_per_mol": 1.2}
{"isomer": "CC(=O)CC(C)(C)c1ccccn1", "relative_enthalpy_kcal_per_mol": 0.0}

## C9H11F3O (±0.2 kcal/mol)

{"isomer": "COC/C=C/C=C\\C=C/C(F)(F)F", "relative_enthalpy_kcal_per_mol": 5.2}
{"isomer": "COC/C=C/C=C/C=C\\C(F)(F)F", "relative_enthalpy_kcal_per_mol": 2.8}
{"isomer": "COC/C=C/C=C\\C=C\\C(F)(F)F", "relative_enthalpy_kcal_per_mol": 1.4}
{"isomer": "COC/C=C/C=C/C=C/C(F)(F)F", "relative_enthalpy_kcal_per_mol": 0.0}

## C8H8OS (±0.5 kcal/mol)

{"isomer": "C=C[C@H]1O[C@@H]1c1cccs1", "relative_enthalpy_kcal_per_mol": 22.5}
{"isomer": "O=C1CC[C@H]1c1cccs1", "relative_enthalpy_kcal_per_mol": 0.0}